Bond dissociation enthalpies (computed, isolated molecules, 298.15 K, machine-learned potential, ±0.6 kcal/mol):

**FC(F)c1c[nH]cn1**

bond	radicals formed	bond dissociation enthalpy (kcal/mol)
N-H	FC(F)C1=C[N]C=N1 + hydrogen atom, [H]	97.7
C-H	F[C](F)c1c[nH]cn1 + hydrogen atom, [H]	102.3
C-F	fluorine atom, [F] + F[CH]c1c[nH]cn1	109.6
C-C	F[CH]F + [c]1c[nH]cn1	111.5
C-H	FC(F)c1c[nH][c]n1 + hydrogen atom, [H]	117.2
C-H	FC(F)c1[c][nH]cn1 + hydrogen atom, [H]	121.5

**C[Si](C)(C)ON=CNS(=O)(=O)c1cocn1**

bond	radicals formed	bond dissociation enthalpy (kcal/mol)
N-S	C[Si](C)(C)ON=C[NH] + O=[S](=O)c1cocn1	64.2
N-O	C[Si](C)(C)[O] + [N]=CNS(=O)(=O)c1cocn1	68.7
C-S	C[Si](C)(C)ON=CN[S](=O)=O + [c]1cocn1	89.1
N-H	C[Si](C)(C)ON=C[N]S(=O)(=O)c1cocn1 + hydrogen atom, [H]	93.4
C-Si	methyl radical, [CH3] + C[Si](C)ON=CNS(=O)(=O)c1cocn1	95.3
C-H	[CH2][Si](C)(C)ON=CNS(=O)(=O)c1cocn1 + hydrogen atom, [H]	101.9
C-N	[CH]=NO[Si](C)(C)C + [NH]S(=O)(=O)c1cocn1	104.6
O-Si	C[Si](C)C + [O]N=CNS(=O)(=O)c1cocn1	105.3
C-H	C[Si](C)(C)ON=[C]NS(=O)(=O)c1cocn1 + hydrogen atom, [H]	111.9
C-H	C[Si](C)(C)ON=CNS(=O)(=O)c1co[c]n1 + hydrogen atom, [H]	120.1
C-H	C[Si](C)(C)ON=CNS(=O)(=O)c1[c]ocn1 + hydrogen atom, [H]	123.8

**CSc1ccc2ccc(C(C)=O)nc2c1**

bond	radicals formed	bond dissociation enthalpy (kcal/mol)
C-S	methyl radical, [CH3] + CC(=O)c1ccc2ccc([S])cc2n1	69.0
C-S	C[S] + CC(=O)c1ccc2cc[c]cc2n1	87.7
C-C	CSc1ccc2ccc([C]=O)nc2c1 + methyl radical, [CH3]	88.5
C-C	CSc1ccc2cc[c]nc2c1 + acetyl radical, C[C]=O	93.1
C-H	[CH2]Sc1ccc2ccc(C(C)=O)nc2c1 + hydrogen atom, [H]	94.7
C-H	[CH2]C(=O)c1ccc2ccc(SC)cc2n1 + hydrogen atom, [H]	95.6
C-H	CSc1ccc2[c]cc(C(C)=O)nc2c1 + hydrogen atom, [H]	112.4
C-H	CSc1c[c]c2ccc(C(C)=O)nc2c1 + hydrogen atom, [H]	113.0
C-H	CSc1[c]cc2ccc(C(C)=O)nc2c1 + hydrogen atom, [H]	113.6
C-H	CSc1[c]c2nc(C(C)=O)ccc2cc1 + hydrogen atom, [H]	114.6
C-H	CSc1ccc2c[c]c(C(C)=O)nc2c1 + hydrogen atom, [H]	115.3

**C=CC1CC1c1ccc(OC)cc1**

bond	radicals formed	bond dissociation enthalpy (kcal/mol)
C-O	C=CC1CC1c1ccc([O])cc1 + methyl radical, [CH3]	61.9
C-H	C=C[C]1CC1c1ccc(OC)cc1 + hydrogen atom, [H]	95.1
C-H	C=CC1C[C]1c1ccc(OC)cc1 + hydrogen atom, [H]	96.5
C-H	[CH2]Oc1ccc(C2CC2C=C)cc1 + hydrogen atom, [H]	97.7
C-O	C=CC1CC1c1cc[c]cc1 + methoxy radical, C[O]	101.7
C-H	C=[C]C1CC1c1ccc(OC)cc1 + hydrogen atom, [H]	107.1
C-H	C=CC1[CH]C1c1ccc(OC)cc1 + hydrogen atom, [H]	108.5
C-C	vinyl radical, [CH]=C + COc1ccc(C2[CH]C2)cc1	109.7
C-H	C=CC1CC1c1[c]cc(OC)cc1 + hydrogen atom, [H]	111.4
C-H	[CH]=CC1CC1c1ccc(OC)cc1 + hydrogen atom, [H]	111.6
C-H	C=CC1CC1c1c[c]c(OC)cc1 + hydrogen atom, [H]	112.3
C-C	C=CC1[CH]C1 + COc1cc[c]cc1	112.6

**C=CC(OC(=O)CP(C)C)C(C)(C)C**

bond	radicals formed	bond dissociation enthalpy (kcal/mol)
C-P	[CH2]C(=O)OC(C=C)C(C)(C)C + C[P]C	71.5
C-C	C=C[CH]OC(=O)CP(C)C + tert-butyl radical, C[C](C)C	71.8
C-P	C=CC(OC(=O)C[P]C)C(C)(C)C + methyl radical, [CH3]	75.0
C-O	C=C[CH]C(C)(C)C + CP(C)CC([O])=O	75.8
C-H	C=C[C](OC(=O)CP(C)C)C(C)(C)C + hydrogen atom, [H]	86.8
C-C	C=CC(OC(=O)CP(C)C)[C](C)C + methyl radical, [CH3]	88.0
C-C	C=CC(O[C]=O)C(C)(C)C + [CH2]P(C)C	89.5
C-H	C=CC(OC(=O)[CH]P(C)C)C(C)(C)C + hydrogen atom, [H]	91.8
C-H	[CH2]P(C)CC(=O)OC(C=C)C(C)(C)C + hydrogen atom, [H]	97.5
C-C	vinyl radical, [CH]=C + CP(C)CC(=O)O[CH]C(C)(C)C	98.9
C-O	C=CC([O])C(C)(C)C + CP(C)C[C]=O	101.0
C-H	[CH2]C(C)(C)C(C=C)OC(=O)CP(C)C + hydrogen atom, [H]	102.7
C-H	C=[C]C(OC(=O)CP(C)C)C(C)(C)C + hydrogen atom, [H]	108.4
C-H	[CH]=CC(OC(=O)CP(C)C)C(C)(C)C + hydrogen atom, [H]	111.4

**O=[N+]([O-])c1cc2cccc(Cl)c2[nH]1**

bond	radicals formed	bond dissociation enthalpy (kcal/mol)
C-N	O=[N+][O-] + Clc1cccc2c[c][nH]c12	78.5
N-H	O=[N+]([O-])C1=Cc2cccc(Cl)c2[N]1 + hydrogen atom, [H]	96.9
C-Cl	O=[N+]([O-])c1cc2ccc[c]c2[nH]1 + chlorine atom, [Cl]	98.3
C-H	O=[N+]([O-])c1cc2c[c]cc(Cl)c2[nH]1 + hydrogen atom, [H]	113.6
C-H	O=[N+]([O-])c1cc2[c]ccc(Cl)c2[nH]1 + hydrogen atom, [H]	114.4
C-H	O=[N+]([O-])c1cc2cc[c]c(Cl)c2[nH]1 + hydrogen atom, [H]	114.9
C-H	O=[N+]([O-])c1[c]c2cccc(Cl)c2[nH]1 + hydrogen atom, [H]	122.1

**O=C(OC[N+](=O)[O-])C(O)C(F)(F)F**

bond	radicals formed	bond dissociation enthalpy (kcal/mol)
C-N	[CH2]OC(=O)C(O)C(F)(F)F + O=[N+][O-]	57.5
C-C	O=C([CH]O)OC[N+](=O)[O-] + F[C](F)F	78.6
C-H	O=C(OC[N+](=O)[O-])[C](O)C(F)(F)F + hydrogen atom, [H]	87.6
C-C	O=[C]OC[N+](=O)[O-] + O[CH]C(F)(F)F	88.7
C-O	[O]C(=O)C(O)C(F)(F)F + [CH2][N+](=O)[O-]	89.7
C-O	O=C([CH]C(F)(F)F)OC[N+](=O)[O-] + hydroxyl radical, [OH]	92.7
C-O	O=[C]C(O)C(F)(F)F + [O]C[N+](=O)[O-]	99.2
C-H	O=C(O[CH][N+](=O)[O-])C(O)C(F)(F)F + hydrogen atom, [H]	101.3
O-H	[O]C(C(=O)OC[N+](=O)[O-])C(F)(F)F + hydrogen atom, [H]	113.4
C-F	O=C(OC[N+](=O)[O-])C(O)[C](F)F + fluorine atom, [F]	127.4

**FCCCl**

bond	radicals formed	bond dissociation enthalpy (kcal/mol)
C-Cl	[CH2]CF + chlorine atom, [Cl]	84.2
C-C	[CH2]F + [CH2]Cl	89.6
C-H	FC[CH]Cl + hydrogen atom, [H]	98.0
C-H	F[CH]CCl + hydrogen atom, [H]	98.4
C-F	fluorine atom, [F] + [CH2]CCl	111.2